# Calculated bonds broken and formed (gas phase, 298.15 K, bond dissociation enthalpies in kcal/mol, machine-learned potential, ±0.5 kcal/mol)

FCC1C=CC([SiH3])C=C1 + methane (C) -> CC1C=CC([SiH3])C=C1 + fluoromethane (CF)
Broken: C-C in FCC1C=CC([SiH3])C=C1 66.2, C-H in methane (C) 104.7
Formed: C-C in CC1C=CC([SiH3])C=C1 64.0, C-H in fluoromethane (CF) 101.0
ΔH = 170.9 - 165.0 = 5.9 kcal/mol